Enthalpies of isomers (calculated, isolated molecules, 298.15 K)

C7H8O5 (±0.2 kcal/mol)

isomer	ΔH relative to the lowest isomer listed (kcal/mol)
C=C[C@@H](O/C=C/C(=O)O)C(=O)O	0.0
C=C[C@@H](O/C=C\C(=O)O)C(=O)O	0.6

C7H13BO2 (±0.2 kcal/mol)

isomer	ΔH relative to the lowest isomer listed (kcal/mol)
C=C[C@@H]1CC[C@H](B(O)O)C1	0.0
C=C[C@@H]1CC[C@@H](B(O)O)C1	0.3

C4H7BClNO4 (±0.2 kcal/mol)

isomer	ΔH relative to the lowest isomer listed (kcal/mol)
O=C(CB(O)O)O/N=C/CCl	0.0
O=C(CB(O)O)O/N=C\CCl	1.0

C12H17NOS (±0.7 kcal/mol)

isomer	ΔH relative to the lowest isomer listed (kcal/mol)
CC(C)(C)c1cccc(C(=O)NCS)c1	0.0
CS[C@@H](NC(=O)c1ccccc1)C(C)C	1.5
CSc1cccc(C(=O)NCC(C)C)c1	2.1
CSCNC(=O)c1cccc(C(C)C)c1	2.4
NCc1cc(CCO)cc2c1SCCC2	13.6
CC(C)(C)Oc1ccnc2c1CSCC2	15.2

C17H26N4OS2 (±0.3 kcal/mol)

isomer	ΔH relative to the lowest isomer listed (kcal/mol)
O=C(C[C@@H]1CC[C@@H](CCCc2nnns2)NC1)[C@@H]1SC[C@@H]2CC[C@@H]21	0.0
O=C(C[C@@H]1CC[C@@H](CCCc2nnns2)NC1)[C@H]1SC[C@H]2CC[C@@H]21	14.0
O=C(C[C@@H]1CC[C@@H](CCCc2nnns2)NC1)[C@@H]1SC[C@@H]2CC[C@H]21	15.8
O=C(C[C@@H]1CC[C@@H](CCCc2nnns2)NC1)[C@H]1SC[C@@H]2CC[C@H]21	16.6

C15H24O2 (±0.3 kcal/mol)

isomer	ΔH relative to the lowest isomer listed (kcal/mol)
CC(=O)[C@@H](C)C[C@@H]1CC[C@]23CCO[C@H]2C[C@@H]3C1	0.0
CC(=O)[C@@H](C)C[C@H]1CC[C@@]23CCO[C@@H]2C[C@@H]3C1	8.9
CC(=O)[C@@H](C)C[C@@H]1CC[C@]23CCO[C@H]2C[C@H]3C1	9.3
CC(=O)[C@@H](C)C[C@H]1CC[C@@]23CCO[C@H]2C[C@@H]3C1	67.0